**Calculated geometry (isolated molecules, Å, at the energy minimum)**

CC(C)C(F)(F)c1nnno1, C5H7F2N3O

18
C5H7F2N3O
N -1.409 -1.528 2.894
C -0.132 0.664 -0.557
N -0.392 -2.228 3.068
C 0.750 0.035 0.501
H -0.079 -0.985 -1.956
H -0.888 1.230 -0.010
H -1.407 -1.091 -0.790
C 0.693 1.608 -1.424
F 1.689 -0.766 -0.059
H 1.140 2.407 -0.838
F 1.424 0.992 1.196
O 0.602 -1.760 2.161
H 1.487 1.065 -1.934
C -0.815 -0.409 -1.398
H -1.486 0.066 -2.111
C -0.004 -0.776 1.526
N -1.222 -0.576 1.912
H 0.050 2.054 -2.180

Rotational constants (GHz): 2.186, 0.808, 0.729

OB(O)/C=C/OC(F)(F)F, C3H4BF3O3

14
C3H4BF3O3
H 0.364 -1.819 0.451
C 0.877 1.705 1.981
B -0.680 -1.184 -1.527
F 1.661 2.370 1.133
O 0.700 0.420 1.605
C -0.015 -0.991 -0.138
C 0.115 0.232 0.368
O -0.816 -2.403 -2.129
H -0.466 -3.129 -1.615
F 1.442 1.705 3.170
F -0.275 2.371 2.053
H -0.224 1.129 -0.132
H -1.535 -0.318 -3.033
O -1.149 -0.089 -2.186

Rotational constants (GHz): 3.560, 0.522, 0.494

CCO[C@@]12NCN[C@@]13[C@H](S)CC[C@@H]3[C@@H](C(N)=O)N2, C11H20N4O2S

38
C11H20N4O2S
C -0.762 -0.080 -0.590
O 0.489 1.652 0.534
H -0.504 -2.440 0.765
N -1.510 0.847 1.509
C -0.663 -0.597 -2.931
H 2.560 -1.133 1.625
C 1.879 3.413 1.285
H -0.010 -0.386 -3.776
H 2.369 3.860 2.148
H -1.031 -2.503 -1.917
H -2.755 -0.050 -0.883
C -0.194 -1.835 -2.104
C 1.097 2.194 1.706
H 1.750 1.440 2.151
H 1.214 -0.677 -0.993
S -1.915 1.886 -2.310
H 0.593 -2.398 -2.600
H 0.269 1.142 -1.986
N -2.113 -0.577 -0.302
C -0.307 0.533 0.749
H -2.221 -1.101 1.734
H 1.219 4.155 0.838
N 2.658 -2.077 1.296
N 0.397 -0.581 1.402
C -0.680 0.611 -1.947
H 2.640 3.144 0.554
H 0.326 2.448 2.435
C 0.363 -1.803 0.570
H -1.662 -0.768 -3.331
H 0.037 -0.725 2.335
O 1.617 -3.804 0.253
H -3.449 0.057 1.219
H -2.809 1.098 -2.917
H 3.526 -2.573 1.356
C 0.258 -1.186 -0.812
C 1.601 -2.672 0.701
C -2.409 -0.234 1.101
H -1.866 1.720 1.130

Rotational constants (GHz): 0.466, 0.358, 0.267